# Computed proton affinities (isolated molecules, 298.15 K, from a machine-learned potential, ±2 kJ/mol)

## CCCOC(=O)c1cccc(C=O)c1

ion formed                  atom  proton affinity (kJ/mol)
CCCOC(=[OH+])c1cccc(C=O)c1  O     844
CCCOC(=O)c1cccc(C=[OH+])c1  O     834
CCC[OH+]C(=O)c1cccc(C=O)c1  O     761

## CC(C)(C)c1c(N=Nc2cnccn2)nnnc1S(N)(=O)=O

ion formed                                   atom  proton affinity (kJ/mol)
CC(C)(C)c1c(S(N)(=O)=O)nn[nH+]c1N=Nc1cnccn1  N     893
CC(C)(C)c1c(N=Nc2cnccn2)n[nH+]nc1S(N)(=O)=O  N     889
CC(C)(C)c1c(N=Nc2cnccn2)nn[nH+]c1S(N)(=O)=O  N     887
CC(C)(C)c1c(N=Nc2cncc[nH+]2)nnnc1S(N)(=O)=O  N     871
CC(C)(C)c1c(N=Nc2c[nH+]ccn2)nnnc1S(N)(=O)=O  N     860
CC(C)(C)c1c(N=Nc2cnccn2)nnnc1S(N)(=O)=[OH+]  O     796

## CSCC(O)CC(=O)OO

ion formed            atom  proton affinity (kJ/mol)
CSCC([OH2+])CC(=O)OO  O     846
CSCC(O)CC(=[OH+])OO   O     845
C[SH+]CC(O)CC(=O)OO   S     842